## Enthalpies of isomers, calculated (isolated molecules, 298.15 K, machine-learned potential, ±0.015 eV)

### C14H15ClO

isomer	ΔH relative to the lowest isomer listed (eV)
CC(=O)C/C=C(\c1ccc(Cl)cc1)C1CC1	0.000
CC(=O)C/C=C(/c1ccc(Cl)cc1)C1CC1	0.002

### C6H12O3S

isomer	ΔH relative to the lowest isomer listed (eV)
CSCC(=O)O[C@H](C)CO	0.000
CSCC(=O)OCCCO	0.092
COC[C@H](C)OC(=O)CS	0.441
COCCC(=O)OCSC	0.564
COCCOC(=O)CSC	0.663
COCCC(=O)SCOC	1.158